Bond dissociation enthalpies, computed (isolated molecules, 298.15 K, ±0.5 kcal/mol):

**C=Cc1cocc1CN**

{"bond": "C-C", "radicals_formed": "[CH]=C + NCc1[c]coc1", "bond_dissociation_enthalpy_kcal_per_mol": 123.2}
{"bond": "C-H", "radicals_formed": "C=Cc1co[c]c1CN + [H]", "bond_dissociation_enthalpy_kcal_per_mol": 119.8}
{"bond": "C-H", "radicals_formed": "C=Cc1[c]occ1CN + [H]", "bond_dissociation_enthalpy_kcal_per_mol": 119.5}
{"bond": "C-H", "radicals_formed": "[CH]=Cc1cocc1CN + [H]", "bond_dissociation_enthalpy_kcal_per_mol": 110.3}
{"bond": "C-H", "radicals_formed": "C=[C]c1cocc1CN + [H]", "bond_dissociation_enthalpy_kcal_per_mol": 103.8}
{"bond": "C-C", "radicals_formed": "C=Cc1[c]coc1 + [CH2]N", "bond_dissociation_enthalpy_kcal_per_mol": 101.9}
{"bond": "N-H", "radicals_formed": "C=Cc1cocc1C[NH] + [H]", "bond_dissociation_enthalpy_kcal_per_mol": 100.4}
{"bond": "C-H", "radicals_formed": "C=Cc1cocc1[CH]N + [H]", "bond_dissociation_enthalpy_kcal_per_mol": 84.8}
{"bond": "C-N", "radicals_formed": "[CH2]c1cocc1C=C + [NH2]", "bond_dissociation_enthalpy_kcal_per_mol": 75.0}

**C=Cc1cocc1F**

{"bond": "C-F", "radicals_formed": "C=Cc1[c]coc1 + [F]", "bond_dissociation_enthalpy_kcal_per_mol": 126.8}
{"bond": "C-C", "radicals_formed": "[CH]=C + Fc1[c]coc1", "bond_dissociation_enthalpy_kcal_per_mol": 124.9}
{"bond": "C-H", "radicals_formed": "C=Cc1co[c]c1F + [H]", "bond_dissociation_enthalpy_kcal_per_mol": 121.8}
{"bond": "C-H", "radicals_formed": "C=Cc1[c]occ1F + [H]", "bond_dissociation_enthalpy_kcal_per_mol": 119.8}
{"bond": "C-H", "radicals_formed": "[CH]=Cc1cocc1F + [H]", "bond_dissociation_enthalpy_kcal_per_mol": 112.4}
{"bond": "C-H", "radicals_formed": "C=[C]c1cocc1F + [H]", "bond_dissociation_enthalpy_kcal_per_mol": 106.0}